# Computed conformers (gas phase, atoms numbered as in the SMILES, hydrogens last, ±0.4 kJ/mol)

## C#CC[C@H]1CN1C=O

conformer	shape	relative energy (kJ/mol)
1	C2-C3-C4-C5 -152°; C5-N6-C7-O8 40°	0.00
2	C2-C3-C4-C5 90°; C5-N6-C7-O8 40°	0.11
3	C2-C3-C4-C5 -25°; C5-N6-C7-O8 -115°	1.62
4	C2-C3-C4-C5 -150°; C5-N6-C7-O8 -39°	3.88
5	C2-C3-C4-C5 90°; C5-N6-C7-O8 -40°	5.63

## N#CC/C=C/CBr

conformer	shape	relative energy (kJ/mol)
1	C2-C3-C4-C5 3°; C4-C5-C6-Br7 -112°	0.00
2	C2-C3-C4-C5 0°; C4-C5-C6-Br7 0°	2.02
3	C2-C3-C4-C5 122°; C4-C5-C6-Br7 -116°	2.24
4	C2-C3-C4-C5 -125°; C4-C5-C6-Br7 -117°	3.56